## Bond lengths and angles, calculated (gas phase, atoms numbered as in the SMILES, hydrogens last)

### ONc1ccc2nc[nH]c2c1

bond: length (Å)
- O1-N2: 1.423
- N2-C3: 1.419
- C3:C4: 1.412
- C4:C5: 1.380
- C5:C6: 1.397
- C6:N7: 1.388
- N7:C8: 1.303
- C8:N9: 1.372
- N9:C10: 1.377
- C10:C11: 1.395
- C11:C3: 1.383
- C10:C6: 1.401

angle: value (degrees)
- O1-N2-C3: 111.6
- N2-C3-C4: 116.4
- N2-C3-C11: 121.9
- C4-C3-C11: 121.6
- C3-C4-C5: 121.5
- C4-C5-C6: 118.1
- C5-C6-N7: 130.0
- C5-C6-C10: 119.4
- N7-C6-C10: 110.6
- C6-N7-C8: 104.4
- N7-C8-N9: 113.5
- C8-N9-C10: 106.8
- N9-C10-C11: 131.9
- N9-C10-C6: 104.6

### C#CCO[C@H]1[C@H](NO)[C@@](O)(OC)O[C@]1(C)[C@H](F)[C@H](O)C(=O)O

bond: length (Å)
- C1#C2: 1.204
- C2-C3: 1.458
- C3-O4: 1.419
- O4-C5: 1.406
- C5-C6: 1.535
- C6-N7: 1.453
- N7-O8: 1.443
- C6-C9: 1.549
- C9-O10: 1.384
- C9-O11: 1.393
- O11-C12: 1.425
- C9-O13: 1.405
- O13-C14: 1.428
- C14-C15: 1.522
- C14-C16: 1.524
- C16-F17: 1.390
- C16-C18: 1.536
- C18-O19: 1.403
- C18-C20: 1.523
- C20=O21: 1.207
- C20-O22: 1.332
- C14-C5: 1.540

angle: value (degrees)
- C1-C2-C3: 179.0
- C2-C3-O4: 108.8
- C3-O4-C5: 112.0
- O4-C5-C6: 115.4
- O4-C5-C14: 109.7
- C6-C5-C14: 103.9
- C5-C6-N7: 108.9
- C5-C6-C9: 104.2
- N7-C6-C9: 115.3
- C6-N7-O8: 107.3
- C6-C9-O10: 115.5
- C6-C9-O11: 106.4
- C6-C9-O13: 106.6
- O10-C9-O11: 112.1

### C#CCO[C@H]1[C@H](NO)[C@@](O)(OC)O[C@@]1(C)[C@H](F)[C@H](O)C(=O)O

bond: length (Å)
- C1#C2: 1.205
- C2-C3: 1.467
- C3-O4: 1.418
- O4-C5: 1.414
- C5-C6: 1.514
- C6-N7: 1.452
- N7-O8: 1.435
- C6-C9: 1.535
- C9-O10: 1.384
- C9-O11: 1.380
- O11-C12: 1.420
- C9-O13: 1.407
- O13-C14: 1.434
- C14-C15: 1.518
- C14-C16: 1.528
- C16-F17: 1.408
- C16-C18: 1.530
- C18-O19: 1.400
- C18-C20: 1.534
- C20=O21: 1.203
- C20-O22: 1.330
- C14-C5: 1.558

angle: value (degrees)
- C1-C2-C3: 178.5
- C2-C3-O4: 112.3
- C3-O4-C5: 114.1
- O4-C5-C6: 111.8
- O4-C5-C14: 114.1
- C6-C5-C14: 103.4
- C5-C6-N7: 112.4
- C5-C6-C9: 100.4
- N7-C6-C9: 111.0
- C6-N7-O8: 107.8
- C6-C9-O10: 109.6
- C6-C9-O11: 116.9
- C6-C9-O13: 104.5
- O10-C9-O11: 107.2